## Isomers of C22H12 made of 6 fused benzene rings (±0.3 kcal/mol), calculated

| SMILES | pairs of crowded hydrogens | thickness (Å) | energy above the best (kcal/mol) |
| --- | --- | --- | --- |
| c1cc2ccc3ccc4ccc5cccc6c(c1)c2c3c4c56 | 1 | 0.0 | 0.0 |
| c1cc2ccc3cc4cccc5ccc6cc(c1)c2c3c6c54 | 0 | 0.0 | 6.3 |